## Computed conformers (isolated molecules, atoms numbered as in the SMILES, hydrogens last, ±0.4 kJ/mol)

### C[P@](CC(C)(C)C)[C@H]1CCCN1

conformer: shape | ΔE (kJ/mol)
- 1: C1-P2-C3-C4 100°; P2-C3-C4-C5 66°; C1-P2-C8-C9 171° | 0.0
- 2: C1-P2-C3-C4 102°; P2-C3-C4-C5 63°; C1-P2-C8-C9 56° | 1.5
- 3: C1-P2-C3-C4 97°; P2-C3-C4-C5 66°; C1-P2-C8-C9 -69° | 1.6
- 4: C1-P2-C3-C4 167°; P2-C3-C4-C5 57°; C1-P2-C8-C9 -64° | 2.0

### CC(=O)[C@H](N)c1ccc(OC(=O)c2cccnn2)cc1

- 1: C1-C2-C4-N5 168°; C2-C4-N5-H25 31°; C2-C4-C6-C7 79°; C8-C9-O10-C11 -121°; C9-O10-C11-O12 0° | 0.0
- 2: C1-C2-C4-N5 -159°; C2-C4-N5-H25 -149°; C2-C4-C6-C7 -117°; C8-C9-O10-C11 -123°; C9-O10-C11-O12 -1° | 0.1
- 3: C1-C2-C4-N5 -159°; C2-C4-N5-H25 -148°; C2-C4-C6-C7 63°; C8-C9-O10-C11 179°; C9-O10-C11-O12 0° | 3.6
- 4: C1-C2-C4-N5 -170°; C2-C4-N5-H25 -78°; C2-C4-C6-C7 52°; C8-C9-O10-C11 -85°; C9-O10-C11-O12 0° | 4.1
- 5: C1-C2-C4-N5 167°; C2-C4-N5-H25 33°; C2-C4-C6-C7 77°; C8-C9-O10-C11 122°; C9-O10-C11-O12 0° | 7.5

### CO[C@@H]1C=C[C@H](C2CC2)C=C1

- 1: C1-O2-C3-C4 63°; C5-C6-C7-C8 82° | 0.0
- 2: C1-O2-C3-C4 -159°; C5-C6-C7-C8 154° | 4.9
- 3: C1-O2-C3-C4 62°; C5-C6-C7-C8 -40° | 4.9
- 4: C1-O2-C3-C4 -164°; C5-C6-C7-C8 -44° | 9.9
- 5: C1-O2-C3-C4 -162°; C5-C6-C7-C8 -80° | 10.2